Isomers (computed, gas phase, 298.15 K, machine-learned potential, ±0.2 kcal/mol)

C9H18BNO4

| isomer | ΔH relative to the lowest isomer listed (kcal/mol) |
| --- | --- |
| O=C[C@@H]1CCCC[C@H](C[C@@H](O)B(O)O)N1 | 5.9 |
| O=C[C@@H]1CCCC[C@@H](C[C@@H](O)B(O)O)N1 | 4.6 |
| O=C[C@@H]1CCCC[C@@H](C[C@H](O)B(O)O)N1 | 0.0 |

C5H6O3S

| isomer | ΔH relative to the lowest isomer listed (kcal/mol) |
| --- | --- |
| O=C/C(O)=C\C(=O)CS | 4.2 |
| O=C/C(O)=C/C(=O)CS | 0.0 |

C16H26ClNO4

| isomer | ΔH relative to the lowest isomer listed (kcal/mol) |
| --- | --- |
| O/N=C/[C@@](Cl)(C[C@@H]1C[C@H]2CCCO[C@@H]2[C@H]1O)C1CCOCC1 | 7.4 |
| O/N=C/[C@@](Cl)(C[C@H]1C[C@@H]2CCCO[C@@H]2[C@H]1O)C1CCOCC1 | 5.8 |
| O/N=C/[C@@](Cl)(C[C@@H]1C[C@H]2CCCO[C@H]2[C@H]1O)C1CCOCC1 | 0.0 |

C8H13NO3

| isomer | ΔH relative to the lowest isomer listed (kcal/mol) |
| --- | --- |
| COC(=O)[C@@H]1CCC[C@@H](C=O)N1 | 0.3 |
| COC(=O)[C@@H]1CCC[C@H](C=O)N1 | 0.0 |

C7H11NO

| isomer | ΔH relative to the lowest isomer listed (kcal/mol) |
| --- | --- |
| NC(=O)[C@@H]1C[C@@H]1C1CC1 | 1.3 |
| NC(=O)[C@@H]1C[C@H]1C1CC1 | 0.0 |

C13H23N

| isomer | ΔH relative to the lowest isomer listed (kcal/mol) |
| --- | --- |
| C1CC[C@@H]2CN[C@@H]3CCC[C@H]3[C@H]2CC1 | 4.6 |
| C1CC[C@@H]2CN[C@@H]3CCC[C@@H]3[C@@H]2CC1 | 1.8 |
| C1CC[C@@H]2CN[C@@H]3CCC[C@@H]3[C@H]2CC1 | 0.1 |
| C1CC[C@@H]2CN[C@H]3CCC[C@@H]3[C@@H]2CC1 | 0.0 |